Bond dissociation enthalpies of CC(C)c1ccnn1P(C)CCCO (calculated, isolated molecules, 298.15 K, ±0.6 kcal/mol)

| bond | radicals formed | bond dissociation enthalpy (kcal/mol) |
| --- | --- | --- |
| C-H | CC(C)c1[c]cnn1P(C)CCCO + [H] | 119.9 |
| C-H | CC(C)c1c[c]nn1P(C)CCCO + [H] | 115.7 |
| C-C | C[CH]C + CP(CCCO)n1[c]ccn1 | 107.5 |
| O-H | CC(C)c1ccnn1P(C)CCC[O] + [H] | 106.0 |
| C-H | [CH2]C(C)c1ccnn1P(C)CCCO + [H] | 101.9 |
| C-H | [CH2]P(CCCO)n1nccc1C(C)C + [H] | 98.8 |
| C-H | CC(C)c1ccnn1P(C)C[CH]CO + [H] | 95.4 |
| C-O | [CH2]CCP(C)n1nccc1C(C)C + [OH] | 94.5 |
| C-H | CC(C)c1ccnn1P(C)CC[CH]O + [H] | 93.4 |
| C-H | CC(C)c1ccnn1P(C)[CH]CCO + [H] | 92.6 |
| C-H | C[C](C)c1ccnn1P(C)CCCO + [H] | 89.3 |
| C-C | [CH2]P(C)n1nccc1C(C)C + [CH2]CO | 88.2 |
| N-P | CC(C)C1=CC=N[N]1 + C[P]CCCO | 87.1 |
| C-C | [CH2]CP(C)n1nccc1C(C)C + [CH2]O | 86.0 |
| C-C | [CH3] + C[CH]c1ccnn1P(C)CCCO | 77.1 |
| C-P | C[P]n1nccc1C(C)C + [CH2]CCO | 73.8 |
| C-P | CC(C)c1ccnn1[P]CCCO + [CH3] | 72.9 |